Calculated geometry (isolated molecules, Å, at the energy minimum):

CC(=O)[C@@H](O)Cc1ccc(N)cc1, C10H13NO2

Rotational constants (GHz): 1.446, 0.485, 0.454

26
CC(=O)[C@@H](O)Cc1ccc(N)cc1 C10H13NO2
C -0.5852 2.3152 0.3929
H -2.0865 -1.1991 -0.0827
C -0.5737 -2.0215 -1.3494
H 2.7580 -1.6309 -0.9154
H -2.6376 1.5755 -0.0535
C 0.7844 2.7738 0.8003
N 1.2460 -2.9413 -2.6665
H 0.5897 -3.0280 -3.4243
H 0.8277 2.9942 1.8656
H -1.2971 -0.4014 2.3846
C 1.2316 -0.7910 0.3387
H 0.2354 0.4530 2.3914
H 1.4921 1.9705 0.5933
C -0.1301 -0.6464 0.5978
C 0.7928 -2.1481 -1.6087
O -1.0821 2.6151 -0.6724
H -1.2864 -2.5107 -2.0011
H 2.1596 -2.6908 -3.0060
C 1.6940 -1.5282 -0.7447
H 1.9528 -0.3309 1.0036
H 1.0641 3.6470 0.2191
C -0.6126 0.1764 1.7620
H -1.5189 2.0511 2.2702
C -1.3732 1.4498 1.3628
O -2.6194 1.1320 0.8069
C -1.0250 -1.2853 -0.2645

CC(=O)[C@@H](O)Cc1ccccc1, C10H12O2

Rotational constants (GHz): 1.543, 0.674, 0.603

24
CC(=O)[C@@H](O)Cc1ccccc1 C10H12O2
H 1.2930 -3.3802 -0.4346
O -1.4712 2.2713 -0.1261
O 0.9581 2.3335 -1.0396
C 0.5229 -2.6333 -0.5660
H 0.9966 -1.6177 1.2613
H -2.2451 0.0236 -0.9891
H -0.4520 2.5052 1.6351
H -0.1835 -3.4486 -2.4222
H 2.9735 1.9938 0.4773
H -0.9973 2.5260 -0.9311
H 1.9799 1.7697 1.9453
C 0.8824 1.9283 0.1011
C -0.6332 -0.6613 0.2452
C -0.3061 -2.6731 -1.6795
H -0.1496 0.2067 2.1345
C -1.4687 -0.7182 -0.8734
C -1.3026 -1.7137 -1.8282
C -0.7912 0.4219 1.2784
H -1.8181 0.4503 1.6446
H 2.2031 0.4368 0.8121
C 2.0897 1.5186 0.8917
C -0.4822 1.8362 0.7650
C 0.3577 -1.6328 0.3868
H -1.9561 -1.7430 -2.6886

CC(=O)C[C@@H](C)O, C5H10O2

Rotational constants (GHz): 5.271, 1.601, 1.325

17
CC(=O)C[C@@H](C)O C5H10O2
H -0.1839 0.4882 1.3083
C 0.1335 0.2575 0.2874
C 2.1110 -1.0202 1.3124
C 0.9766 -0.9963 0.3246
H -2.7302 1.3305 -1.3086
H 2.6641 -1.9493 1.2224
C -1.0663 0.1560 -0.6420
H 1.7208 -0.9176 2.3252
H 2.7729 -0.1721 1.1361
C -1.8781 1.4311 -0.6403
O -0.6474 -0.0717 -1.9767
H -1.6935 -0.6777 -0.3079
H -1.2653 2.2619 -0.9888
H -0.2025 -0.9254 -1.9709
H -2.2418 1.6587 0.3610
O 0.7548 -1.9382 -0.4105
H 0.7753 1.0847 -0.0317

CC(=O)C[C@@H](O)[C@@H]1CO1, C6H10O3

Rotational constants (GHz): 3.458, 0.884, 0.761

19
CC(=O)C[C@@H](O)[C@@H]1CO1 C6H10O3
H -0.0889 -0.0522 1.5604
H 2.0672 -3.2447 -1.4515
C 0.7152 -0.1591 -0.4348
C -2.1023 1.9395 1.2600
O 0.1550 -2.5244 -0.8584
H 1.6101 1.5222 -0.2574
O 1.8714 0.6015 -0.1472
H 1.3655 -1.9027 -2.4956
H -1.9411 1.6987 2.3111
O -0.2768 2.4129 -0.1900
C 1.1121 -1.6024 -0.3367
C 1.4169 -2.3840 -1.5276
H -1.2648 -0.5123 0.3413
H -2.3255 2.9958 1.1513
C -0.4150 0.1468 0.5347
H 0.3668 0.0346 -1.4549
C -0.8762 1.5838 0.4666
H -2.9478 1.3413 0.9205
H 1.5582 -1.8956 0.6083

CC(=O)C[C@@H](O)[C@H]1CO1, C6H10O3

Rotational constants (GHz): 3.954, 0.886, 0.779

19
CC(=O)C[C@@H](O)[C@H]1CO1 C6H10O3
H 0.3806 0.0096 -1.5277
H 1.6861 0.4724 2.8706
C -1.6129 -0.3695 -0.8789
H 3.2939 1.0727 2.1875
C -2.0145 -1.1539 -2.0972
O 2.3262 -0.4590 1.0735
C 0.2057 0.7208 0.5151
C 1.6987 0.7673 0.7030
H -1.7154 -0.6071 -2.9921
H -3.0892 -1.3047 -2.1050
H -1.4959 -2.1119 -2.1166
O -0.4050 0.3432 1.7288
H 2.2306 1.3149 -0.0692
O -2.4417 0.1433 -0.1515
C 2.3242 0.6255 2.0128
H 0.2349 -1.2507 -0.3192
H -1.3506 0.3207 1.5430
H -0.1227 1.7261 0.2234
C -0.1330 -0.2596 -0.6004